**Computed reaction energies (isolated molecules, 298.15 K, from a machine-learned potential, ±0.03 eV)**

| reaction | type | ΔH (eV) | ΔG (eV) | log10 K |
| --- | --- | --- | --- | --- |
| CC + Cc1coc(F)n1 ⇌ CCc1coc(F)n1 + C | reverse of the exchange of groups with methane | -0.110 | -0.076 | 1.3 |
| CCc1nc(F)oc1[N+](=O)[O-] + O ⇌ CCc1coc(F)n1 + O[N+](=O)[O-] | reverse of the nitration of the aromatic ring with nitric acid | 0.986 | 0.926 | -15.7 |
| CCc1nc(F)oc1Cl + Cl ⇌ CCc1coc(F)n1 + ClCl | reverse of the chlorination of the aromatic ring | 1.091 | 1.075 | -18.2 |
| Fc1nc(CCCl)co1 + Cl ⇌ CCc1coc(F)n1 + ClCl | reverse of the chlorination of a saturated carbon | 1.234 | 1.207 | -20.4 |
| CC(Cl)c1coc(F)n1 + Cl ⇌ CCc1coc(F)n1 + ClCl | reverse of the chlorination of a saturated carbon | 1.228 | 1.200 | -20.3 |